Conformers of N#Cc1ccc(C=C=Cc2cccs2)cc1, computed (isolated molecules, atoms numbered as in the SMILES, hydrogens last, machine-learned potential, ±0.4 kJ/mol)

{"conformer": "1", "shape": "C5-C6-C7-C8 -178°; C8-C9-C10-C11 -179°", "delta_e_kj_per_mol": 0.00}
{"conformer": "2", "shape": "C5-C6-C7-C8 172°; C8-C9-C10-C11 179°", "delta_e_kj_per_mol": 0.16}
{"conformer": "3", "shape": "C5-C6-C7-C8 -4°; C8-C9-C10-C11 -1°", "delta_e_kj_per_mol": 3.85}